Effects of one substituent (computed, isolated molecules, 298.15 K, ±0.6 kcal/mol)

Bond dissociation enthalpy:

{"substituent": "H", "molecule": "(2-oxopropyl)benzene (CC(=O)Cc1ccccc1)", "product": "CC(=O)Cc1[c]cccc1 + [H]", "bond_dissociation_enthalpy_kcal_per_mol": 112.6}
{"substituent": "carbamoyl", "molecule": "CC(=O)Cc1cccc(C(N)=O)c1", "product": "CC(=O)Cc1[c]ccc(C(N)=O)c1 + [H]", "bond_dissociation_enthalpy_kcal_per_mol": 112.9}
{"substituent": "2-thienyl", "molecule": "CC(=O)Cc1cccc(-c2cccs2)c1", "product": "CC(=O)Cc1[c]ccc(-c2cccs2)c1 + [H]", "bond_dissociation_enthalpy_kcal_per_mol": 113.1}
{"substituent": "bromo", "molecule": "CC(=O)Cc1cccc(Br)c1", "product": "CC(=O)Cc1[c]ccc(Br)c1 + [H]", "bond_dissociation_enthalpy_kcal_per_mol": 113.5}
{"substituent": "acetamido", "molecule": "CC(=O)Cc1cccc(NC(C)=O)c1", "product": "CC(=O)Cc1[c]ccc(NC(C)=O)c1 + [H]", "bond_dissociation_enthalpy_kcal_per_mol": 113.5}
{"substituent": "trifluoromethoxy", "molecule": "CC(=O)Cc1cccc(OC(F)(F)F)c1", "product": "CC(=O)Cc1[c]ccc(OC(F)(F)F)c1 + [H]", "bond_dissociation_enthalpy_kcal_per_mol": 113.6}

{"substituent": "cyano", "molecule": "CS(=O)(=O)CCc1cccc(C#N)c1", "product": "[CH2]S(C)(=O)=O + [CH2]c1cccc(C#N)c1", "bond_dissociation_enthalpy_kcal_per_mol": 81.3}
{"substituent": "methylsulfonyl", "molecule": "CS(=O)(=O)CCc1cccc(S(C)(=O)=O)c1", "product": "[CH2]S(C)(=O)=O + [CH2]c1cccc(S(C)(=O)=O)c1", "bond_dissociation_enthalpy_kcal_per_mol": 81.4}
{"substituent": "fluoro", "molecule": "CS(=O)(=O)CCc1cccc(F)c1", "product": "[CH2]S(C)(=O)=O + [CH2]c1cccc(F)c1", "bond_dissociation_enthalpy_kcal_per_mol": 81.4}
{"substituent": "chloro", "molecule": "CS(=O)(=O)CCc1cccc(Cl)c1", "product": "[CH2]S(C)(=O)=O + [CH2]c1cccc(Cl)c1", "bond_dissociation_enthalpy_kcal_per_mol": 81.5}
{"substituent": "bromo", "molecule": "CS(=O)(=O)CCc1cccc(Br)c1", "product": "[CH2]S(C)(=O)=O + [CH2]c1cccc(Br)c1", "bond_dissociation_enthalpy_kcal_per_mol": 81.6}
{"substituent": "hydroxymethyl", "molecule": "CS(=O)(=O)CCc1cccc(CO)c1", "product": "[CH2]S(C)(=O)=O + [CH2]c1cccc(CO)c1", "bond_dissociation_enthalpy_kcal_per_mol": 81.6}
{"substituent": "formyl", "molecule": "CS(=O)(=O)CCc1cccc(C=O)c1", "product": "[CH2]S(C)(=O)=O + [CH2]c1cccc(C=O)c1", "bond_dissociation_enthalpy_kcal_per_mol": 81.6}
{"substituent": "aminomethyl", "molecule": "CS(=O)(=O)CCc1cccc(CN)c1", "product": "[CH2]S(C)(=O)=O + [CH2]c1cccc(CN)c1", "bond_dissociation_enthalpy_kcal_per_mol": 81.7}
{"substituent": "H", "molecule": "CS(=O)(=O)CCc1ccccc1", "product": "[CH2]S(C)(=O)=O + [CH2]c1ccccc1", "bond_dissociation_enthalpy_kcal_per_mol": 81.7}
{"substituent": "ethynyl", "molecule": "C#Cc1cccc(CCS(C)(=O)=O)c1", "product": "C#Cc1cccc([CH2])c1 + [CH2]S(C)(=O)=O", "bond_dissociation_enthalpy_kcal_per_mol": 81.8}
{"substituent": "carboxy", "molecule": "CS(=O)(=O)CCc1cccc(C(=O)O)c1", "product": "[CH2]S(C)(=O)=O + [CH2]c1cccc(C(=O)O)c1", "bond_dissociation_enthalpy_kcal_per_mol": 81.9}
{"substituent": "acetyl", "molecule": "CC(=O)c1cccc(CCS(C)(=O)=O)c1", "product": "[CH2]c1cccc(C(C)=O)c1 + [CH2]S(C)(=O)=O", "bond_dissociation_enthalpy_kcal_per_mol": 82.0}
{"substituent": "vinyl", "molecule": "C=Cc1cccc(CCS(C)(=O)=O)c1", "product": "[CH2]c1cccc(C=C)c1 + [CH2]S(C)(=O)=O", "bond_dissociation_enthalpy_kcal_per_mol": 82.0}
{"substituent": "hydroxy", "molecule": "CS(=O)(=O)CCc1cccc(O)c1", "product": "[CH2]S(C)(=O)=O + [CH2]c1cccc(O)c1", "bond_dissociation_enthalpy_kcal_per_mol": 82.2}
{"substituent": "isopropyl", "molecule": "CC(C)c1cccc(CCS(C)(=O)=O)c1", "product": "[CH2]c1cccc(C(C)C)c1 + [CH2]S(C)(=O)=O", "bond_dissociation_enthalpy_kcal_per_mol": 82.4}
{"substituent": "cyclopropyl", "molecule": "CS(=O)(=O)CCc1cccc(C2CC2)c1", "product": "[CH2]S(C)(=O)=O + [CH2]c1cccc(C2CC2)c1", "bond_dissociation_enthalpy_kcal_per_mol": 82.6}
{"substituent": "tert-butyl", "molecule": "CC(C)(C)c1cccc(CCS(C)(=O)=O)c1", "product": "[CH2]c1cccc(C(C)(C)C)c1 + [CH2]S(C)(=O)=O", "bond_dissociation_enthalpy_kcal_per_mol": 82.6}
{"substituent": "acetamido", "molecule": "CC(=O)Nc1cccc(CCS(C)(=O)=O)c1", "product": "[CH2]c1cccc(NC(C)=O)c1 + [CH2]S(C)(=O)=O", "bond_dissociation_enthalpy_kcal_per_mol": 82.7}
{"substituent": "dimethylamino", "molecule": "CN(C)c1cccc(CCS(C)(=O)=O)c1", "product": "[CH2]c1cccc(N(C)C)c1 + [CH2]S(C)(=O)=O", "bond_dissociation_enthalpy_kcal_per_mol": 83.2}
{"substituent": "acetoxy", "molecule": "CC(=O)Oc1cccc(CCS(C)(=O)=O)c1", "product": "[CH2]c1cccc(OC(C)=O)c1 + [CH2]S(C)(=O)=O", "bond_dissociation_enthalpy_kcal_per_mol": 83.3}

Deprotonation enthalpy:

{"substituent": "carboxymethyl", "molecule": "O=C(O)Cc1cc(CF)[nH]n1", "product": "O=C(O)Cc1cc(CF)[n-]n1", "deprotonation_enthalpy_kcal_per_mol": 328.0}
{"substituent": "bromo", "molecule": "FCc1cc(Br)n[nH]1", "product": "FCc1cc(Br)n[n-]1", "deprotonation_enthalpy_kcal_per_mol": 336.5}
{"substituent": "acetoxy", "molecule": "CC(=O)Oc1cc(CF)[nH]n1", "product": "CC(=O)Oc1cc(CF)[n-]n1", "deprotonation_enthalpy_kcal_per_mol": 336.9}
{"substituent": "4-methoxyphenyl", "molecule": "COc1ccc(-c2cc(CF)[nH]n2)cc1", "product": "COc1ccc(-c2cc(CF)[n-]n2)cc1", "deprotonation_enthalpy_kcal_per_mol": 341.6}
{"substituent": "isopropyl", "molecule": "CC(C)c1cc(CF)[nH]n1", "product": "CC(C)c1cc(CF)[n-]n1", "deprotonation_enthalpy_kcal_per_mol": 346.3}
{"substituent": "H", "molecule": "FCc1ccn[nH]1", "product": "FCc1ccn[n-]1", "deprotonation_enthalpy_kcal_per_mol": 346.4}